Relaxed molecules: calculated positions (Å); atoms in the order of the SMILES, hydrogens last

C=C[C@@H](CCl)OC/C=C\CC#N

C3 [C@@H]: H16, C4, O6 clockwise seen from C2
C8=C9 Z: C7 and C10 on the same side

Positions:
C1 1.847 1.847 1.884
C2 1.255 1.420 0.770
C3 -0.234 1.289 0.626
C4 -0.721 2.258 -0.431
Cl5 -2.493 2.202 -0.608
O6 -0.593 -0.004 0.176
C7 -0.374 -1.023 1.122
C8 -0.409 -2.363 0.468
C9 -0.510 -2.663 -0.828
C10 -0.662 -1.704 -1.991
C11 0.547 -0.919 -2.248
N12 1.496 -0.288 -2.449
H13 1.268 2.111 2.761
H14 2.920 1.947 1.949
H15 1.833 1.143 -0.105
H16 -0.729 1.507 1.580
H17 -0.454 3.274 -0.160
H18 -0.287 2.004 -1.395
H19 -1.136 -0.975 1.910
H20 0.600 -0.897 1.610
H21 -0.312 -3.191 1.162
H22 -0.484 -3.710 -1.097
H23 -1.474 -1.001 -1.815
H24 -0.891 -2.264 -2.896

NCCCBr

Positions:
N1 0.304 -1.449 -0.811
C2 0.670 -0.676 0.375
C3 0.368 0.797 0.150
C4 -1.100 1.079 -0.076
Br5 -2.140 0.787 1.551
H6 0.284 -2.437 -0.603
H7 0.991 -1.319 -1.542
H8 1.721 -0.785 0.659
H9 0.071 -1.039 1.211
H10 0.736 1.386 0.990
H11 0.906 1.136 -0.742
H12 -1.286 2.112 -0.346
H13 -1.523 0.409 -0.817